Calculated reaction energies (gas phase, 298.15 K, from a machine-learned potential, ±3 kJ/mol):

reaction: type; ΔH (kJ/mol)
CSc1c[nH]c2cc(F)ccc12 + chlorine, ClCl ⇌ CSc1c[nH]c2c(Cl)c(F)ccc12 + hydrogen chloride, Cl: chlorination of the aromatic ring; -115.5
CSc1c[nH]c2cc(F)ccc12 + hydrogen peroxide, OO ⇌ CS(=O)c1c[nH]c2cc(F)ccc12 + water, O: oxidation of the sulfur atom with hydrogen peroxide; -208.8
CSc1c[nH]c2cc(F)ccc12 + nitric acid, O[N+](=O)[O-] ⇌ CSc1c[nH]c2cc(F)c([N+](=O)[O-])cc12 + water, O: nitration of the aromatic ring with nitric acid; -101.5
CSc1c[nH]c2cc(F)ccc12 + chlorine, ClCl ⇌ Fc1ccc2c(SCCl)c[nH]c2c1 + hydrogen chloride, Cl: chlorination of a saturated carbon; -116.6
CSc1c[nH]c2cc(N)ccc12 + hydrogen peroxide, OO ⇌ CS(=O)c1c[nH]c2cc(N)ccc12 + water, O: oxidation of the sulfur atom with hydrogen peroxide; -210.8
CSc1c[nH]c2cc(N)ccc12 + nitric acid, O[N+](=O)[O-] ⇌ CSc1c[nH]c2cc(N)cc([N+](=O)[O-])c12 + water, O: nitration of the aromatic ring with nitric acid; -112.3
CSc1c[nH]c2cc(N)ccc12 + nitric acid, O[N+](=O)[O-] ⇌ CSc1c[nH]c2c([N+](=O)[O-])c(N)ccc12 + water, O: nitration of the aromatic ring with nitric acid; -153.9
CSc1c[nH]c2cc(N)ccc12 + chlorine, ClCl ⇌ Nc1ccc2c(SCCl)c[nH]c2c1 + hydrogen chloride, Cl: chlorination of a saturated carbon; -117.6